# Proton affinities, calculated (gas phase, 298.15 K, from a machine-learned potential, ±0.02 eV)

## CS(=O)n1ccc(=O)cc1

ion formed	atom	proton affinity (eV)
CS(=[OH+])n1ccc(=O)cc1	O	8.519

## N#Cn1ccc(=O)cc1

ion formed	atom	proton affinity (eV)
[NH+]#Cn1ccc(=O)cc1	N	7.921

## NC(=O)n1ccc(=O)cc1

ion formed	atom	proton affinity (eV)
NC(=[OH+])n1ccc(=O)cc1	O	8.439

## O=c1ccn(-c2ccncc2)cc1

ion formed	atom	proton affinity (eV)
O=c1ccn(-c2cc[nH+]cc2)cc1	N	9.552